Computed bond dissociation enthalpy by substituent (gas phase, 298.15 K, ±0.02 eV):

substituent,molecule,product,bond dissociation enthalpy (eV)
H,CC(C)c1ccccc1,CC(C)c1[c]cccc1 + [H],4.852
isopropenyl,C=C(C)c1cccc(C(C)C)c1,C=C(C)c1cc[c]c(C(C)C)c1 + [H],4.868
phenyl,CC(C)c1cccc(-c2ccccc2)c1,CC(C)c1[c]ccc(-c2ccccc2)c1 + [H],4.870
cyano,CC(C)c1cccc(C#N)c1,CC(C)c1[c]ccc(C#N)c1 + [H],4.874
bromo,CC(C)c1cccc(Br)c1,CC(C)c1[c]ccc(Br)c1 + [H],4.887
acetoxy,CC(=O)Oc1cccc(C(C)C)c1,CC(=O)Oc1cc[c]c(C(C)C)c1 + [H],4.891
methoxy,COc1cccc(C(C)C)c1,COc1cc[c]c(C(C)C)c1 + [H],4.900
hydroxy,CC(C)c1cccc(O)c1,CC(C)c1[c]ccc(O)c1 + [H],4.903